Bonds broken and formed, computed (isolated molecules, 298.15 K, bond dissociation enthalpies in kJ/mol, machine-learned potential, ±2 kJ/mol)

COc1cccc(C#N)n1 + hydrogen chloride (Cl) -> N#Cc1cccc(OCCl)n1 + hydrogen ([H][H]): ΔH 65.6 kJ/mol
  broken: C-H in COc1cccc(C#N)n1 414.7, Cl-H in hydrogen chloride (Cl) 431.1
  formed: C-Cl in N#Cc1cccc(OCCl)n1 344.8, H-H in hydrogen ([H][H]) 435.4

COc1cccc(C(F)(F)F)n1 + hydrogen fluoride (F) -> Fc1cccc(C(F)(F)F)n1 + methanol (CO): ΔH 47.5 kJ/mol
  broken: C-O in COc1cccc(C(F)(F)F)n1 443.9, F-H in hydrogen fluoride (F) 570.3
  formed: C-F in Fc1cccc(C(F)(F)F)n1 528.6, O-H in methanol (CO) 438.1